Isomers (calculated, isolated molecules, 298.15 K)

**C17H24O (±0.3 kcal/mol)**

isomer: enthalpy above the lowest of these (kcal/mol)
- c1ccc(OC[C@@H]2C[C@@H]3CCCCCC[C@@H]23)cc1: 0.0
- c1ccc(OC[C@@H]2C[C@H]3CCCCCC[C@H]32)cc1: 1.9
- c1ccc(OC[C@@H]2C[C@@H]3CCCCCC[C@H]23)cc1: 4.9
- c1ccc(OC[C@@H]2C[C@H]3CCCCCC[C@@H]32)cc1: 1.9

**C13H22O (±0.6 kcal/mol)**

- C=C[C@@H](O/C=C\C(C)(C)C)C1CCC1: 49.2
- C=CO[C@@H](/C=C/C(C)(C)C)C1CCC1: 47.1
- C=C[C@@H](CCO)C[C@H](C=C)C1CCC1: 50.3
- C1CC[C@@H]2C[C@@H]3CCO[C@@H]3C[C@H]2CC1: 0.0
- C1CC[C@@H]2CC[C@@H]3CCC[C@]23COC1: 6.7

**C13H10ClF2NO3 (±0.3 kcal/mol)**

- CC(=O)c1ccc(/C=N\O)c(/C(C=O)=C\C(F)F)c1Cl: 1.3
- CC(=O)c1ccc(/C=N/O)c(/C(C=O)=C\C(F)F)c1Cl: 0.0
- CC(=O)c1ccc(/C=N\O)c(/C(C=O)=C/C(F)F)c1Cl: 4.3
- CC(=O)c1ccc(/C=N/O)c(/C(C=O)=C/C(F)F)c1Cl: 3.3